**Reaction energies (calculated, gas phase, 298.15 K, machine-learned potential, ±2 kJ/mol)**

reaction,reaction enthalpy (kJ/mol)
[SiH3]C=CCBr + ClCl = [SiH3]C=CC(Cl)Br + Cl,-107.8
[SiH3]C=CCBr + C = C=C[SiH3] + CCBr,20.1
Cc1cnc[nH]1 + O[N+](=O)[O-] = Cc1cnc([N+](=O)[O-])[nH]1 + O,-115.4
Cc1cnc[nH]1 + O[N+](=O)[O-] = Cc1[nH]cnc1[N+](=O)[O-] + O,-122.7
CC(=O)CC(C)C(N)=O + [H][H] = CC(O)CC(C)C(N)=O,-55.2
CC(=O)CC(C)C(N)=O + C = CCC(C)=O + CCC(N)=O,24.9
CP(C)CC(=O)N=[N+]=[N-] + [H][H] = CP(C)CC(N)=O + N#N,-345.4
CP(C)CC(=O)N=[N+]=[N-] + ClCl = CP(C)C(Cl)C(=O)N=[N+]=[N-] + Cl,-101.0
Nc1nc[nH]n1 + O[N+](=O)[O-] = Nc1n[nH]c([N+](=O)[O-])n1 + O,-96.3
Nc1nc[nH]n1 + ClCl = Nc1n[nH]c(Cl)n1 + Cl,-111.2
CCC(O)(C#N)C(N)=O + C = CC(N)=O + CCC(O)C#N,24.7
CCC(O)(C#N)C(N)=O = CC=C(C#N)C(N)=O + O,19.4
CC(=O)NC1C2CC21 + [H][H] = CC(=O)NC1CCC1,-207.0
CC(=O)NC1C2CC21 + C = CC + O=CNC1C2CC21,42.3
CC(=O)OC=O + C = CC + O=COC=O,47.5
CC(=O)OC=O + O = CC(=O)O + O=CO,-34.1
CC(C)C1=NOCC1 + ClCl = CC(C)(Cl)C1=NOCC1 + Cl,-133.1
CC(C)C1=NOCC1 + C = CC + CCC1=NOCC1,16.6
C#CCOC(=O)C(O)S = C#CCOC(=O)C(=O)S + [H][H],65.1
C#CCOC(=O)C(O)S + C = C#CCOC=O + CC(O)S,23.4
OC1CCNCS1 + ClCl = OC1CCNC(Cl)S1 + Cl,-129.7
OC1CCNCS1 + ClCl = OC1SCNCC1Cl + Cl,-135.8
CP(C)c1ccc[nH]1 + ClCl = CP(CCl)c1ccc[nH]1 + Cl,-117.9
CP(C)c1ccc[nH]1 + O[N+](=O)[O-] = CP(C)c1cc([N+](=O)[O-])c[nH]1 + O,-129.8